Distorted molecules, calculated forces (eV/Å, ±0.009) and positions (Å). Atoms in the order of the SMILES, hydrogens last

**C=C[C@H](C[C@@H](C=C)[S@@](C)=O)c1ccc(F)cc1**

Energy above the relaxed shape: 0.672 eV

atom Fx Fy Fz x y z
C1 -0.394 0.365 -2.213 -2.217 -0.557 3.055
C2 -0.848 0.511 0.352 -2.408 -0.231 1.763
C3 1.000 -2.168 0.441 -1.447 -0.317 0.622
C4 -1.682 -1.011 -1.122 -0.053 -0.894 1.102
C5 1.942 -1.220 0.864 0.955 -0.980 -0.022
C6 0.978 2.095 -0.465 2.292 -1.481 0.539
C7 -2.499 -1.207 -0.095 3.442 -0.742 0.502
S8 -1.905 1.495 -0.847 0.420 -2.178 -1.270
C9 -0.844 1.554 -1.796 1.778 -2.112 -2.369
O10 0.250 -1.578 0.861 0.355 -3.490 -0.654
C11 0.409 1.801 -0.468 -1.253 0.985 -0.038
C12 0.188 0.124 0.663 -1.426 1.151 -1.424
C13 0.344 0.509 1.500 -1.220 2.349 -2.072
C14 0.082 1.710 -1.511 -0.816 3.422 -1.282
F15 -0.195 -1.250 0.343 -0.634 4.660 -1.892
C16 -0.648 -3.247 0.859 -0.614 3.381 0.057
C17 -0.243 1.302 -1.866 -0.832 2.104 0.699
H18 0.914 -0.469 0.704 -1.296 -0.981 3.329
H19 -0.457 0.102 0.714 -3.018 -0.463 3.738
H20 0.206 -0.290 0.400 -3.357 0.223 1.440
H21 0.241 0.752 0.584 -1.852 -1.062 -0.120
H22 0.421 0.677 0.667 0.336 -0.301 1.891
H23 0.037 0.566 -0.162 -0.207 -1.923 1.495
H24 0.019 0.716 -0.268 1.099 -0.060 -0.548
H25 -0.108 -0.728 0.235 2.296 -2.440 0.996
H26 0.097 0.759 -0.365 3.426 0.229 0.079
H27 0.843 -0.387 0.412 4.347 -1.102 0.904
H28 0.080 -0.077 0.418 1.532 -2.724 -3.244
H29 1.715 -0.635 0.709 2.650 -2.402 -1.889
H30 -0.015 -0.772 0.457 1.863 -1.060 -2.750
H31 -0.376 -0.916 -0.597 -1.719 0.313 -1.990
H32 -0.116 0.038 -1.024 -1.385 2.493 -3.101
H33 0.391 1.082 0.577 -0.361 4.225 0.619
H34 0.168 -0.202 1.040 -0.740 2.064 1.748

**CO/C=C\[C@H]1C[C@@H]1C=O**

Energy above the relaxed shape: 1.043 eV

atom Fx Fy Fz x y z
C1 0.018 -0.018 0.037 0.900 2.150 1.976
O2 0.014 -0.002 -0.040 0.467 1.176 1.042
C3 -0.016 -0.036 0.013 0.750 1.492 -0.253
C4 0.028 -0.013 0.023 0.567 0.639 -1.264
C5 0.071 -0.190 -0.058 0.078 -0.753 -1.196
C6 0.491 -3.958 -1.004 0.347 -1.662 -0.046
C7 0.103 -0.203 -0.022 -1.058 -1.149 -0.245
C8 -0.025 -0.053 -0.060 -2.060 -2.081 -0.792
O9 -0.045 0.029 0.003 -1.787 -3.025 -1.502
H10 -0.011 0.023 -0.014 0.456 3.121 1.760
H11 0.003 0.002 0.006 0.571 1.813 2.953
H12 -0.006 0.002 -0.003 1.988 2.238 1.969
H13 -0.003 0.021 0.001 1.121 2.495 -0.423
H14 0.007 0.005 -0.013 0.801 1.024 -2.246
H15 -0.025 0.027 0.014 0.003 -1.256 -2.150
H16 0.082 -0.214 0.014 0.883 -1.260 0.797
H17 -0.684 4.594 1.050 0.540 -3.019 -0.350
H18 -0.001 -0.014 0.048 -1.412 -0.383 0.427
H19 0.003 -0.002 0.010 -3.110 -1.872 -0.527